Reaction thermochemistry, calculated (gas phase, 298.15 K, from a machine-learned potential, ±2 kJ/mol)

| reaction | type | heat of reaction (kJ/mol) | ΔG (kJ/mol) |
| --- | --- | --- | --- |
| OC([SiH3])C=CBr ⇌ O=C([SiH3])C=CBr + [H][H] | loss of hydrogen from the alcohol | 74 | 35 |
| OC([SiH3])C=CBr + C ⇌ C=CBr + CC(O)[SiH3] | exchange of groups with methane | 24 | 16 |
| OCC(O)C=CF ⇌ OC=CC=CF + O | loss of water | 14 | -32 |
| OCC(O)C=CF ⇌ C=C(O)C=CF + O | loss of water | 8 | -37 |